## Conformers, calculated (isolated molecules, atoms numbered as in the SMILES, hydrogens last, from a machine-learned potential, ±0.004 eV)

### N[C@H](C(=O)NCC=O)c1ccccc1

| conformer | shape | ΔE (eV) |
| --- | --- | --- |
| 1 | H15-N1-C2-C3 -72°; N1-C2-C3-O4 158°; C2-C3-N5-C6 -175°; C3-N5-C6-C7 -179°; N5-C6-C7-O8 0° | 0.000 |
| 2 | H15-N1-C2-C3 -52°; N1-C2-C3-O4 -20°; C2-C3-N5-C6 173°; C3-N5-C6-C7 -173°; N5-C6-C7-O8 1° | 0.084 |

### O=S(=O)([C@H]1CCOc2ccccc21)C(F)(F)[C@H]1C[C@@H]1C#CN1CC1

| conformer | shape | ΔE (eV) |
| --- | --- | --- |
| 1 | O1-S2-C4-C5 170°; O1-S2-C14-F15 169°; S2-C14-C17-C18 79° | 0.000 |
| 2 | O1-S2-C4-C5 -164°; O1-S2-C14-F15 -168°; S2-C14-C17-C18 -152° | 0.004 |
| 3 | O1-S2-C4-C5 -56°; O1-S2-C14-F15 156°; S2-C14-C17-C18 82° | 0.004 |
| 4 | O1-S2-C4-C5 56°; O1-S2-C14-F15 -172°; S2-C14-C17-C18 -149° | 0.031 |
| 5 | O1-S2-C4-C5 -42°; O1-S2-C14-F15 48°; S2-C14-C17-C18 -162° | 0.031 |